Calculated proton affinities (gas phase, 298.15 K, machine-learned potential, ±0.02 eV)

N#CCNC(=O)C(N)[N+](=O)[O-]

ion formed,atom,proton affinity (eV)
N#CCNC(=O)C([NH3+])[N+](=O)[O-],N,8.649
N#CCNC(=[OH+])C(N)[N+](=O)[O-],O,8.598
[NH+]#CCNC(=O)C(N)[N+](=O)[O-],N,8.031

N#CCNC(=O)C(N)c1ccccc1

ion formed,atom,proton affinity (eV)
N#CCNC(=O)C([NH3+])c1ccccc1,N,9.572
N#CCNC(=[OH+])C(N)c1ccccc1,O,9.334

NC(=O)C(N)C(=O)NCC(=O)O

ion formed,atom,proton affinity (eV)
NC(=O)C([NH3+])C(=O)NCC(=O)O,N,9.493
NC(=O)C(N)C(=[OH+])NCC(=O)O,O,9.482
NC(=[OH+])C(N)C(=O)NCC(=O)O,O,9.358

NC(=O)C(N)C(=O)NCC(F)(F)F

ion formed,atom,proton affinity (eV)
NC(=O)C([NH3+])C(=O)NCC(F)(F)F,N,9.247
NC(=[OH+])C(N)C(=O)NCC(F)(F)F,O,9.213
NC(=O)C(N)C(=[OH+])NCC(F)(F)F,O,9.202